Calculated reaction thermochemistry (gas phase, 298.15 K, ±0.03 eV)

reaction: type | reaction enthalpy (eV) | Gibbs energy of reaction (eV)
- CC(C)c1cscc1S + nitric acid (O[N+](=O)[O-]) -> CC(C)c1c(S)csc1[N+](=O)[O-] + water (O): nitration of the aromatic ring with nitric acid | -1.009 | -0.928
- CC(C)c1cscc1S + chlorine (ClCl) -> CC(C)c1c(S)csc1Cl + hydrogen chloride (Cl): chlorination of the aromatic ring | -1.041 | -1.026
- CC(C)c1cscc1S + methane (C) -> propane (CCC) + Cc1cscc1S: exchange of groups with methane | 0.180 | 0.087
- CC(C)c1cscc1S + chlorine (ClCl) -> CC(CCl)c1cscc1S + hydrogen chloride (Cl): chlorination of a saturated carbon | -1.252 | -1.208
- CC(C)c1cscc1S + nitric acid (O[N+](=O)[O-]) -> CC(C)c1csc([N+](=O)[O-])c1S + water (O): nitration of the aromatic ring with nitric acid | -1.225 | -1.131
- CC(C)c1cscc1S + chlorine (ClCl) -> CC(C)(Cl)c1cscc1S + hydrogen chloride (Cl): chlorination of a saturated carbon | -1.339 | -1.263
- CC(C)c1cscc1S + chlorine (ClCl) -> CC(C)c1csc(Cl)c1S + hydrogen chloride (Cl): chlorination of the aromatic ring | -1.099 | -1.078